Relaxed molecules, calculated positions (Å). Atoms in the order of the SMILES, hydrogens last

atom x y z
O1 -2.032 -1.618 -1.120
C2 -1.526 -2.479 -0.427
N3 -0.522 -2.288 0.475
C4 0.138 -1.098 0.818
S5 1.317 -1.145 1.973
N6 -0.275 -0.016 0.157
C7 0.266 1.280 0.416
C8 1.513 1.692 -0.303
C9 0.181 2.281 -0.691
H10 -1.847 -3.527 -0.467
H11 -0.193 -3.085 0.997
H12 -1.045 -0.136 -0.491
H13 0.145 1.614 1.436
H14 1.948 0.962 -0.967
H15 2.214 2.309 0.235
H16 -0.255 1.952 -1.622
H17 -0.029 3.303 -0.422

Bonds of each atom but hydrogen, with their lengths:
O1: C2 1.216
C2: O1 1.216, N3 1.363, H10 1.097
N3: C2 1.363, C4 1.403, H11 1.008
C4: N3 1.403, S5 1.651, N6 1.333
S5: C4 1.651
N6: C4 1.333, C7 1.428, H12 1.014
C7: N6 1.428, C8 1.497, C9 1.495, H13 1.080
C8: C7 1.497, C9 1.507, H14 1.078, H15 1.078
C9: C7 1.495, C8 1.507, H16 1.079, H17 1.077

Double bonds: O1=C2, C4=S5

SMILES: O=CNC(=S)NC1CC1


atom x y z
O1 -2.538 -2.261 0.000
N2 -3.233 -1.753 0.872
O3 -4.385 -2.076 1.124
C4 -2.693 -0.673 1.683
C5 -1.397 -0.451 1.886
C6 -0.196 -1.182 1.366
C7 0.510 -0.339 0.327
C8 1.616 0.436 0.675
C9 2.246 1.239 -0.267
C10 1.749 1.251 -1.559
N11 2.405 2.099 -2.561
O12 3.349 2.784 -2.194
O13 1.967 2.070 -3.702
C14 0.653 0.489 -1.939
C15 0.034 -0.304 -0.985
H16 -3.482 -0.103 2.143
H17 -1.186 0.397 2.528
H18 -0.476 -2.140 0.943
H19 0.481 -1.353 2.203
H20 1.994 0.408 1.688
H21 3.103 1.845 -0.018
H22 0.306 0.526 -2.960
H23 -0.823 -0.905 -1.254

Bonds of each atom but hydrogen, with their lengths:
O1: N2 1.225
N2: O1 1.225, O3 1.223, C4 1.455
O3: N2 1.223
C4: N2 1.455, C5 1.330, H16 1.077
C5: C4 1.330, C6 1.499, H17 1.084
C6: C5 1.499, C7 1.513, H18 1.084, H19 1.090
C7: C6 1.513, C8 1.395, C15 1.396
C8: C7 1.395, C9 1.389, H20 1.082
C9: C8 1.389, C10 1.384, H21 1.079
C10: C9 1.384, N11 1.467, C14 1.388
N11: C10 1.467, O12 1.223, O13 1.223
O12: N11 1.223
O13: N11 1.223
C14: C10 1.388, C15 1.386, H22 1.079
C15: C7 1.396, C14 1.386, H23 1.081

Double bonds: O1=N2, C4=C5, N11=O12
Aromatic bonds: C7:C8, C7:C15, C8:C9, C9:C10, C10:C14, C14:C15

SMILES: O=[N+]([O-])/C=C\Cc1ccc([N+](=O)[O-])cc1


atom x y z
C1 0.606 2.213 2.454
C2 1.335 2.108 1.499
C3 2.224 1.970 0.346
C4 1.667 1.035 -0.723
C5 0.493 1.634 -1.472
O6 0.259 2.824 -1.440
C7 -0.290 0.747 -2.381
C8 -0.900 -0.409 -2.082
C9 -1.024 -1.049 -0.767
C10 -1.092 -0.311 0.417
C11 -1.202 -0.946 1.647
C12 -1.262 -2.332 1.693
Cl13 -1.407 -3.128 3.221
C14 -1.221 -3.091 0.530
C15 -1.109 -2.443 -0.692
H16 -0.028 2.322 3.297
H17 3.188 1.592 0.687
H18 2.388 2.954 -0.090
H19 2.433 0.846 -1.481
H20 1.397 0.064 -0.310
H21 -0.381 1.134 -3.389
H22 -1.395 -0.929 -2.895
H23 -1.073 0.770 0.389
H24 -1.246 -0.372 2.560
H25 -1.279 -4.167 0.585
H26 -1.080 -3.027 -1.603

Bonds of each atom but hydrogen, with their lengths:
C1: C2 1.206, H16 1.060
C2: C1 1.206, C3 1.462
C3: C2 1.462, C4 1.526, H17 1.090, H18 1.089
C4: C3 1.526, C5 1.516, H19 1.094, H20 1.089
C5: C4 1.516, O6 1.213, C7 1.492
O6: C5 1.213
C7: C5 1.492, C8 1.341, H21 1.084
C8: C7 1.341, C9 1.468, H22 1.085
C9: C8 1.468, C10 1.397, C15 1.399
C10: C9 1.397, C11 1.389, H23 1.082
C11: C10 1.389, C12 1.388, H24 1.079
C12: C11 1.388, Cl13 1.729, C14 1.389
Cl13: C12 1.729
C14: C12 1.389, C15 1.388, H25 1.079
C15: C9 1.399, C14 1.388, H26 1.083

Double bonds: C5=O6, C7=C8
Triple bond: C1#C2
Aromatic bonds: C9:C10, C9:C15, C10:C11, C11:C12, C12:C14, C14:C15

SMILES: C#CCCC(=O)/C=C\c1ccc(Cl)cc1